Calculated bond lengths and angles (isolated molecules, atoms numbered as in the SMILES, hydrogens last):

CC(C)[C@H]1C(=O)N[C@@H]1S

bond,length (Å)
C1-C2,1.524
C2-C3,1.524
C2-C4,1.519
C4-C5,1.540
C5=O6,1.202
C5-N7,1.371
N7-C8,1.454
C8-S9,1.803
C8-C4,1.554
C1-H10,1.090
C1-H11,1.091
C1-H12,1.090
C2-H13,1.095
C3-H14,1.090
C3-H15,1.088
C3-H16,1.092
C4-H17,1.091
N7-H18,1.007
C8-H19,1.090
S9-H20,1.339

angle,value (degrees)
C1-C2-C3,111.2
C1-C2-C4,110.5
C3-C2-C4,110.1
C2-C4-C5,116.3
C2-C4-C8,117.5
C5-C4-C8,85.2
C4-C5-O6,136.1
C4-C5-N7,91.4
O6-C5-N7,132.5
C5-N7-C8,95.6
N7-C8-S9,117.1
N7-C8-C4,87.7
S9-C8-C4,119.4

C=C[C@H](OC(=O)CC(C)=O)[C@H]1CO1

bond,length (Å)
C1=C2,1.330
C2-C3,1.492
C3-O4,1.447
O4-C5,1.342
C5=O6,1.202
C5-C7,1.503
C7-C8,1.523
C8-C9,1.504
C8=O10,1.208
C3-C11,1.507
C11-C12,1.458
C12-O13,1.437
O13-C11,1.423
C1-H14,1.080
C1-H15,1.081
C2-H16,1.084
C3-H17,1.089
C7-H18,1.090
C7-H19,1.089
C9-H20,1.090
C9-H21,1.085
C9-H22,1.090
C11-H23,1.085
C12-H24,1.081
C12-H25,1.081

angle,value (degrees)
C1-C2-C3,122.8
C2-C3-O4,106.7
C2-C3-C11,112.1
O4-C3-C11,107.9
C3-O4-C5,116.3
O4-C5-O6,125.0
O4-C5-C7,110.2
O6-C5-C7,124.7
C5-C7-C8,110.6
C7-C8-C9,115.7
C7-C8-O10,121.6
C9-C8-O10,122.7
C3-C11-C12,120.7
C3-C11-O13,114.4

C=C[C@H]1CCc2nnc(S)cc2[C@H](OCC)CN1

bond,length (Å)
C1=C2,1.332
C2-C3,1.498
C3-C4,1.530
C4-C5,1.529
C5-C6,1.500
C6:N7,1.331
N7:N8,1.333
N8:C9,1.328
C9-S10,1.758
C9:C11,1.398
C11:C12,1.376
C12-C13,1.509
C13-O14,1.417
O14-C15,1.421
C15-C16,1.515
C13-C17,1.536
C17-N18,1.455
N18-C3,1.475
C12:C6,1.410
C1-H19,1.080
C1-H20,1.082
C2-H21,1.087
C3-H22,1.096
C4-H23,1.092
C4-H24,1.092
C5-H25,1.089
C5-H26,1.089
S10-H27,1.338
C11-H28,1.080
C13-H29,1.094
C15-H30,1.095
C15-H31,1.088
C16-H32,1.088
C16-H33,1.089
C16-H34,1.090
C17-H35,1.099
C17-H36,1.090
N18-H37,1.010

angle,value (degrees)
C1-C2-C3,124.6
C2-C3-C4,110.0
C2-C3-N18,110.1
C4-C3-N18,110.9
C3-C4-C5,113.4
C4-C5-C6,111.6
C5-C6-N7,114.8
C5-C6-C12,123.0
N7-C6-C12,122.2
C6-N7-N8,121.0
N7-N8-C9,118.9
N8-C9-S10,117.4
N8-C9-C11,123.4
S10-C9-C11,119.2

C=C[C@H]1CCc2nnc(S)cc2[C@@H](OCC)CN1

bond,length (Å)
C1=C2,1.331
C2-C3,1.499
C3-C4,1.530
C4-C5,1.531
C5-C6,1.505
C6:N7,1.330
N7:N8,1.335
N8:C9,1.327
C9-S10,1.758
C9:C11,1.399
C11:C12,1.372
C12-C13,1.508
C13-O14,1.410
O14-C15,1.424
C15-C16,1.515
C13-C17,1.528
C17-N18,1.451
N18-C3,1.473
C12:C6,1.408
C1-H19,1.082
C1-H20,1.080
C2-H21,1.087
C3-H22,1.098
C4-H23,1.092
C4-H24,1.092
C5-H25,1.093
C5-H26,1.089
S10-H27,1.338
C11-H28,1.081
C13-H29,1.094
C15-H30,1.094
C15-H31,1.089
C16-H32,1.089
C16-H33,1.088
C16-H34,1.090
C17-H35,1.098
C17-H36,1.090
N18-H37,1.010

angle,value (degrees)
C1-C2-C3,124.7
C2-C3-C4,109.7
C2-C3-N18,109.6
C4-C3-N18,111.0
C3-C4-C5,116.0
C4-C5-C6,115.4
C5-C6-N7,114.5
C5-C6-C12,123.5
N7-C6-C12,122.0
C6-N7-N8,120.9
N7-N8-C9,119.1
N8-C9-S10,117.4
N8-C9-C11,123.3
S10-C9-C11,119.3

CC#C/C=C\N(C)CCC

bond,length (Å)
C1-C2,1.460
C2#C3,1.211
C3-C4,1.422
C4=C5,1.356
C5-N6,1.368
N6-C7,1.448
N6-C8,1.451
C8-C9,1.525
C9-C10,1.521
C1-H11,1.089
C1-H12,1.089
C1-H13,1.090
C4-H14,1.081
C5-H15,1.083
C7-H16,1.089
C7-H17,1.088
C7-H18,1.095
C8-H19,1.093
C8-H20,1.088
C9-H21,1.091
C9-H22,1.092
C10-H23,1.091
C10-H24,1.091
C10-H25,1.089

angle,value (degrees)
C1-C2-C3,178.7
C2-C3-C4,176.1
C3-C4-C5,129.1
C4-C5-N6,131.3
C5-N6-C7,117.2
C5-N6-C8,120.9
C7-N6-C8,115.6
N6-C8-C9,114.3
C8-C9-C10,110.8

C[P@](c1ccc(O)c(C(=O)O)c1)[C@@H](F)C(=O)O

bond,length (Å)
C1-P2,1.834
P2-C3,1.820
C3:C4,1.409
C4:C5,1.378
C5:C6,1.400
C6-O7,1.336
C6:C8,1.405
C8-C9,1.464
C9=O10,1.220
C9-O11,1.340
C8:C12,1.402
P2-C13,1.874
C13-F14,1.380
C13-C15,1.510
C15=O16,1.197
C15-O17,1.347
C12:C3,1.386
C1-H18,1.087
C1-H19,1.090
C1-H20,1.089
C4-H21,1.081
C5-H22,1.080
O7-H23,0.977
O11-H24,0.965
C12-H25,1.081
C13-H26,1.092
O17-H27,0.966

angle,value (degrees)
C1-P2-C3,102.2
C1-P2-C13,97.5
C3-P2-C13,100.0
P2-C3-C4,124.7
P2-C3-C12,117.2
C4-C3-C12,118.1
C3-C4-C5,121.3
C4-C5-C6,120.3
C5-C6-O7,117.7
C5-C6-C8,119.2
O7-C6-C8,123.1
C6-C8-C9,119.1
C6-C8-C12,119.5
C9-C8-C12,121.4